# Bonds broken and formed, computed (isolated molecules, 298.15 K, bond dissociation enthalpies in kJ/mol, from a machine-learned potential, ±2 kJ/mol)

COCCSC(C)=O + C (methane) -> CC(C)=O (acetone) + COCCS
Broken: C-S in COCCSC(C)=O 316.2, C-H in C (methane) 438.0
Formed: C-C in CC(C)=O (acetone) 352.2, S-H in COCCS 366.7
ΔH = 754.2 - 718.9 = 35.3 kJ/mol